# Conformers, computed (gas phase, atoms numbered as in the SMILES, hydrogens last, machine-learned potential, ±0.4 kJ/mol)

## CS(=O)(=O)[C@@H]1CCC=C1CC(=O)O

conformer: shape | energy above the lowest (kJ/mol)
1: C1-S2-C5-C6 58°; C8-C9-C10-C11 -82°; C9-C10-C11-O12 23°; C10-C11-O13-H25 -179° | 0.00
2: C1-S2-C5-C6 -75°; C8-C9-C10-C11 124°; C9-C10-C11-O12 8°; C10-C11-O13-H25 -178° | 1.03
3: C1-S2-C5-C6 56°; C8-C9-C10-C11 119°; C9-C10-C11-O12 3°; C10-C11-O13-H25 -179° | 1.76
4: C1-S2-C5-C6 61°; C8-C9-C10-C11 131°; C9-C10-C11-O12 -97°; C10-C11-O13-H25 0°; hydrogen bond O13-H···O4 1.85 Å | 5.31

## C#CCC(C)(C)OB(O)c1csnn1

1: C2-C3-C4-C5 -58°; C3-C4-O7-B8 -180°; C4-O7-B8-O9 -3°; O7-B8-O9-H24 180°; O7-B8-C10-C11 -2° | 0.00
2: C2-C3-C4-C5 -174°; C3-C4-O7-B8 99°; C4-O7-B8-O9 11°; O7-B8-O9-H24 179°; O7-B8-C10-C11 4° | 8.32
3: C2-C3-C4-C5 179°; C3-C4-O7-B8 -169°; C4-O7-B8-O9 171°; O7-B8-O9-H24 -3°; O7-B8-C10-C11 168° | 18.15
4: C2-C3-C4-C5 -62°; C3-C4-O7-B8 179°; C4-O7-B8-O9 3°; O7-B8-O9-H24 -175°; O7-B8-C10-C11 -158° | 23.94

## COC(=O)C(=O)Cc1ccc(C)cc1

1: C1-O2-C3-O4 0°; O2-C3-C5-O6 24°; C3-C5-C7-C8 73°; C5-C7-C8-C9 77° | 0.00
2: C1-O2-C3-O4 0°; O2-C3-C5-O6 -24°; C3-C5-C7-C8 -73°; C5-C7-C8-C9 -76° | 0.10
3: C1-O2-C3-O4 0°; O2-C3-C5-O6 18°; C3-C5-C7-C8 75°; C5-C7-C8-C9 76° | 0.10
4: C1-O2-C3-O4 0°; O2-C3-C5-O6 0°; C3-C5-C7-C8 -180°; C5-C7-C8-C9 89° | 5.75
5: C1-O2-C3-O4 -1°; O2-C3-C5-O6 147°; C3-C5-C7-C8 -60°; C5-C7-C8-C9 116° | 6.20

## C1CNC[C@@H]2CCNCN[C@@H]2C1

conformer: shape; energy above the lowest (kJ/mol)
1: differs in other angles; 0.00
2: differs in other angles; 1.64
3: differs in other angles; 4.00
4: differs in other angles; 5.73
5: differs in other angles; 14.64

## C1CNC[C@@H]2CCNCN[C@H]2C1

1: differs in other angles; 0.00
2: differs in other angles; 3.30
3: differs in other angles; 3.97
4: differs in other angles; 7.92
5: differs in other angles; 18.28

## C=C[C@@H](O/C=C/c1ccccc1)c1ccco1

conformer: shape | energy above the lowest (kJ/mol)
1: C1-C2-C3-O4 128°; C2-C3-O4-C5 -166°; C3-O4-C5-C6 -3°; C5-C6-C7-C8 154°; C2-C3-C13-C14 -85° | 0.00
2: C1-C2-C3-O4 0°; C2-C3-O4-C5 -169°; C3-O4-C5-C6 0°; C5-C6-C7-C8 -156°; C2-C3-C13-C14 -67° | 1.18
3: C1-C2-C3-O4 123°; C2-C3-O4-C5 -164°; C3-O4-C5-C6 -1°; C5-C6-C7-C8 -23°; C2-C3-C13-C14 113° | 2.13
4: C1-C2-C3-O4 -137°; C2-C3-O4-C5 -163°; C3-O4-C5-C6 -3°; C5-C6-C7-C8 153°; C2-C3-C13-C14 107° | 2.26
5: C1-C2-C3-O4 133°; C2-C3-O4-C5 -78°; C3-O4-C5-C6 3°; C5-C6-C7-C8 25°; C2-C3-C13-C14 128° | 2.94